Computed isomers (isolated molecules, 298.15 K)

C10H13NO (±0.2 kcal/mol)

isomer: ΔH relative to the lowest isomer listed (kcal/mol)
- CC(=O)[C@@H]1C=CCC[C@@H]1CC#N: 0.5
- CC(=O)[C@@H]1C=CCC[C@H]1CC#N: 0.0

C10H16ClN3O4 (±0.3 kcal/mol)

- O=C(O)N(C(=O)N1CCCCC1)[C@@H]1NC[C@@H](Cl)O1: 0.6
- O=C(O)N(C(=O)N1CCCCC1)[C@@H]1NC[C@H](Cl)O1: 0.0

C12H22ClN3O2 (±0.3 kcal/mol)

- CC[C@@]1(N)N[C@@]2(Cl)[C@H](CCC[C@H]2NC(C)=O)CO1: 7.7
- CC[C@@]1(N)N[C@@]2(Cl)[C@H](CCC[C@@H]2NC(C)=O)CO1: 3.2
- CC[C@@]1(N)N[C@]2(Cl)[C@@H](CCC[C@@H]2NC(C)=O)CO1: 1.7
- CC[C@@]1(N)N[C@@]2(Cl)[C@@H](CCC[C@@H]2NC(C)=O)CO1: 0.0

C7H15N3O3 (±0.6 kcal/mol)

- CO[C@@]1(NN)CCCC[C@H]1[N+](=O)[O-]: 94.0
- C[C@@H](C(N)=O)[C@@]1(NN)C[C@H](O)CO1: 19.6
- CN[C@@H]1NCN[C@H](O)[C@H]1C(=O)OC: 15.5
- CC(=O)NCOC(=O)[C@@H](N)N(C)C: 4.8
- CCO[C@@H]1N[C@@](O)(C(N)=O)C[C@@H]1N: 0.6
- N[C@@H]1CCNC[C@]1(O)NCC(=O)O: 0.0

C8H15NO3S (±0.2 kcal/mol)

- CC(=O)[C@@H]1CCC[C@@H](S(C)(=O)=O)N1: 0.3
- CC(=O)[C@@H]1CCC[C@H](S(C)(=O)=O)N1: 0.0

C12H9F3O (±0.7 kcal/mol)

- C=C/C=C(/C(=O)C(F)F)c1ccc(F)cc1: 32.9
- C=C/C=C(/C(=O)C(F)(F)F)c1ccccc1: 23.8
- C=C/C=C(/C=O)c1ccc(C(F)(F)F)cc1: 18.1
- FC(F)(F)Cc1cccc(-c2ccco2)c1: 0.0

C9H14N2OS (±0.6 kcal/mol)

- CN(C)CC(=N)OCc1cccs1: 43.8
- C[S@@](=O)c1ccnc(C(C)(C)C)n1: 34.3
- CN(C)CN(C=O)Cc1cccs1: 33.6
- CC(C)(C)NC(=S)Nc1ccco1: 28.2
- CSc1nc(CN)ccc1CCO: 23.7
- CC(C)(C)NC(=O)Nc1cccs1: 5.7
- CC(=O)Nc1csc(C(C)(C)C)n1: 0.0
- CC(=O)Nc1nc(C(C)(C)C)cs1: 0.0

C8H9NO2 (±0.2 kcal/mol)

- C=CCC(=O)O/N=C/C#CC: 0.1
- C=CCC(=O)O/N=C\C#CC: 0.0